# Conformers, calculated (isolated molecules, atoms numbered as in the SMILES, hydrogens last, machine-learned potential, ±0.4 kJ/mol)

## C#Cc1ccc(N(P(C)C)S(=O)(=O)[C@H]2CNC[C@@H](CCS)C2)cc1

| conformer | shape | relative energy (kJ/mol) |
| --- | --- | --- |
| 1 | C5-C6-N7-P8 95°; C6-N7-P8-C9 -61°; C6-N7-S11-O12 166°; N7-S11-C14-C15 178°; C17-C18-C19-C20 174°; S11 on C14 equatorial; C19 on C18 equatorial | 0.0 |
| 2 | C5-C6-N7-P8 117°; C6-N7-P8-C9 127°; C6-N7-S11-O12 -173°; N7-S11-C14-C15 175°; C17-C18-C19-C20 176°; S11 on C14 equatorial; C19 on C18 equatorial | 1.8 |
| 3 | C5-C6-N7-P8 -91°; C6-N7-P8-C9 58°; C6-N7-S11-O12 -123°; N7-S11-C14-C15 174°; C17-C18-C19-C20 174°; S11 on C14 equatorial; C19 on C18 equatorial | 4.2 |
| 4 | C5-C6-N7-P8 -64°; C6-N7-P8-C9 133°; C6-N7-S11-O12 -179°; N7-S11-C14-C15 -53°; C17-C18-C19-C20 -176°; S11 on C14 equatorial; C19 on C18 equatorial | 10.4 |
| 5 | C5-C6-N7-P8 -88°; C6-N7-P8-C9 56°; C6-N7-S11-O12 -120°; N7-S11-C14-C15 175°; C17-C18-C19-C20 -65°; S11 on C14 equatorial; C19 on C18 equatorial | 11.6 |

## N#CCCC(=N)c1ccc(F)cc1

| conformer | shape | relative energy (kJ/mol) |
| --- | --- | --- |
| 1 | C2-C3-C4-C5 -180°; C3-C4-C5-N6 -6°; C4-C5-C7-C8 -152° | 0.0 |
| 2 | C2-C3-C4-C5 -69°; C3-C4-C5-N6 -52°; C4-C5-C7-C8 -43° | 4.2 |
| 3 | C2-C3-C4-C5 178°; C3-C4-C5-N6 107°; C4-C5-C7-C8 168° | 5.1 |
| 4 | C2-C3-C4-C5 65°; C3-C4-C5-N6 -106°; C4-C5-C7-C8 13° | 6.6 |
| 5 | C2-C3-C4-C5 -54°; C3-C4-C5-N6 124°; C4-C5-C7-C8 -44° | 7.9 |